Conformers of Cc1ccc(N)c(CCc2ccccc2)n1, calculated (isolated molecules, atoms numbered as in the SMILES, hydrogens last, from a machine-learned potential, ±0.4 kJ/mol)

conformer: shape | ΔE (kJ/mol)
- 1: C4-C5-N6-H22 -17°; C5-C7-C8-C9 -97°; C7-C8-C9-C10 64°; C8-C9-C10-C11 -90° | 0.00
- 2: C4-C5-N6-H22 -152°; C5-C7-C8-C9 79°; C7-C8-C9-C10 -175°; C8-C9-C10-C11 96° | 10.34
- 3: C4-C5-N6-H22 -23°; C5-C7-C8-C9 178°; C7-C8-C9-C10 177°; C8-C9-C10-C11 -89° | 11.05
- 4: C4-C5-N6-H22 153°; C5-C7-C8-C9 -74°; C7-C8-C9-C10 -60°; C8-C9-C10-C11 -87° | 12.47